## Proton affinities of Nc1ccc(F)cc1, computed (isolated molecules, 298.15 K, machine-learned potential, ±1.9 kJ/mol)

ion formed: atom; proton affinity (kJ/mol)
[NH3+]c1ccc(F)cc1: N; 868